**Enthalpies of isomers (computed, isolated molecules, 298.15 K, ±0.2 kcal/mol)**

C10H14N4O3S:

isomer,relative enthalpy (kcal/mol)
CSc1c[nH]cc1N(/C=C\N(O)C(N)=O)C(C)=O,0.7
CSc1c[nH]cc1N(/C=C/N(O)C(N)=O)C(C)=O,0.0

C5H11NO2:

isomer,relative enthalpy (kcal/mol)
COC[C@H]1N[C@H]1CO,0.8
COC[C@H]1N[C@@H]1CO,0.0

C11H20O3:

isomer,relative enthalpy (kcal/mol)
CC[C@H]1CC[C@@](C)(OC)C[C@H]1C(=O)O,3.1
CC[C@H]1CC[C@](C)(OC)C[C@@H]1C(=O)O,1.8
CC[C@H]1CC[C@](C)(OC)C[C@H]1C(=O)O,1.3
CC[C@H]1CC[C@@](C)(OC)C[C@@H]1C(=O)O,0.0